Deprotonation enthalpies (computed, gas phase, 298.15 K, from a machine-learned potential, ±0.6 kcal/mol)

CNC#Cc1c(C=O)cccc1NC:

ion formed,atom,deprotonation enthalpy (kcal/mol)
C[N-]C#Cc1c(C=O)cccc1NC,N,340.6
C[N-]c1cccc(C=O)c1C#CNC,N,358.3

O=[N+]([O-])COC(F)(F)F:

ion formed,atom,deprotonation enthalpy (kcal/mol)
O=[N+]([O-])[CH-]OC(F)(F)F,C,345.3

CC(=O)Oc1nc2ccc(C(N)=O)cc2[nH]1:

ion formed,atom,deprotonation enthalpy (kcal/mol)
CC(=O)Oc1nc2ccc(C(N)=O)cc2[n-]1,N,326.3
[CH2-]C(=O)Oc1nc2ccc(C(N)=O)cc2[nH]1,C,342.8
CC(=O)Oc1nc2ccc(C([NH-])=O)cc2[nH]1,N,353.7

CC(C)c1cccc(OCS(C)(=O)=O)c1:

ion formed,atom,deprotonation enthalpy (kcal/mol)
[CH2-]S(=O)(=O)COc1cccc(C(C)C)c1,C,359.3
CC(C)c1cccc(O[CH-]S(C)(=O)=O)c1,C,360.3

O=[N+]([O-])c1ccc2nc(Cl)[nH]c2c1:

ion formed,atom,deprotonation enthalpy (kcal/mol)
O=[N+]([O-])c1ccc2nc(Cl)[n-]c2c1,N,318.3

CC(=O)NC1CCC(=O)C(C(N)=O)C1:

ion formed,atom,deprotonation enthalpy (kcal/mol)
CC(=O)NC1CCC(=O)[C-](C(N)=O)C1,C,334.8
CC(=O)[N-]C1CCC(=O)C(C(N)=O)C1,N,340.6
CC(=O)NC1C[CH-]C(=O)C(C(N)=O)C1,C,342.8
CC(=O)NC1CCC(=O)C(C([NH-])=O)C1,N,345.5
[CH2-]C(=O)NC1CCC(=O)C(C(N)=O)C1,C,358.8